**Deprotonation enthalpies, calculated (isolated molecules, 298.15 K, machine-learned potential, ±3 kJ/mol)**

CC(=O)CC(=O)Nc1cccc(NC(C)=O)c1

{"ion_formed": "CC(=O)[CH-]C(=O)Nc1cccc(NC(C)=O)c1", "atom": "C", "deprotonation_enthalpy_kj_per_mol": 1380.2}
{"ion_formed": "CC(=O)CC(=O)[N-]c1cccc(NC(C)=O)c1", "atom": "N", "deprotonation_enthalpy_kj_per_mol": 1415.6}
{"ion_formed": "[CH2-]C(=O)CC(=O)Nc1cccc(NC(C)=O)c1", "atom": "C", "deprotonation_enthalpy_kj_per_mol": 1438.3}
{"ion_formed": "CC(=O)CC(=O)Nc1cccc([N-]C(C)=O)c1", "atom": "N", "deprotonation_enthalpy_kj_per_mol": 1442.5}
{"ion_formed": "[CH2-]C(=O)Nc1cccc(NC(=O)CC(C)=O)c1", "atom": "C", "deprotonation_enthalpy_kj_per_mol": 1534.5}

CC(C)C(N)C(=O)NCC(N)=O

{"ion_formed": "CC(C)C(N)C(=O)[N-]CC(N)=O", "atom": "N", "deprotonation_enthalpy_kj_per_mol": 1441.3}
{"ion_formed": "CC(C)C(N)C(=O)NCC([NH-])=O", "atom": "N", "deprotonation_enthalpy_kj_per_mol": 1455.9}
{"ion_formed": "CC(C)C(N)C(=O)N[CH-]C(N)=O", "atom": "C", "deprotonation_enthalpy_kj_per_mol": 1514.3}
{"ion_formed": "CC(C)[C-](N)C(=O)NCC(N)=O", "atom": "C", "deprotonation_enthalpy_kj_per_mol": 1526.1}

CC(C)CNC(=O)CCc1ccccc1

{"ion_formed": "CC(C)C[N-]C(=O)CCc1ccccc1", "atom": "N", "deprotonation_enthalpy_kj_per_mol": 1493.0}
{"ion_formed": "CC(C)CNC(=O)[CH-]Cc1ccccc1", "atom": "C", "deprotonation_enthalpy_kj_per_mol": 1554.6}